## Geometry, computed (isolated molecules, Å, at the energy minimum)

31
C12H16FNO
C -0.4622 0.0851 -3.1392
H 2.0510 2.3042 -3.6361
H 1.1479 -3.3724 0.6852
H 2.5191 1.6808 -1.2727
H 2.5249 -2.2970 0.4219
C -0.1993 -0.2548 -1.8157
H -1.3623 1.0154 0.3185
H -2.7489 1.0057 1.4041
N 0.7010 -1.3395 0.7283
C 0.8701 0.3154 -1.1279
C 1.4670 -2.4502 0.2057
H -0.7333 2.0465 4.1474
H -2.4185 -1.2501 1.9996
C 1.4297 1.5941 -3.1113
H 1.3537 -2.5624 -0.8771
C 1.1528 -0.0299 0.3202
C -1.6959 0.7207 1.3124
H -0.6913 -2.6324 1.4642
F 0.1149 1.3377 -5.0402
C 1.6792 1.2367 -1.7915
C 0.3592 1.0065 -3.7601
C -0.5481 -1.5821 1.2375
H 0.7121 0.7119 0.9859
H -1.1292 0.3313 3.8930
H 2.2341 0.0086 0.4768
C -1.5791 -0.7582 1.5280
O -0.9272 1.5257 2.2079
H -1.2859 -0.3522 -3.6835
C -1.3179 1.3516 3.5511
H -0.8352 -0.9717 -1.3136
H -2.3822 1.5747 3.6812

Structure: COC/C=C\N(C)Cc1ccc(F)cc1

12
C2H4F2N2O2
O -1.6894 -0.2752 -0.8995
H 0.0054 -1.6228 -2.0251
N 0.0822 0.3246 0.4196
H -1.7322 1.0084 1.0866
H 2.2771 -0.6346 -1.6056
O 1.6678 -1.1229 -1.0456
C -0.7043 0.9186 1.4189
H 1.0541 0.1409 0.6027
C -0.5026 -0.2623 -0.6666
F -0.2035 2.1355 1.7359
F -0.6560 0.1933 2.5643
N 0.4015 -0.8034 -1.5856

Structure: O=C(NO)NC(F)F

13
C3H5BrN2O2
C -1.0193 -0.7443 0.8352
H 2.5801 0.9597 -1.1496
N 1.5860 0.8320 -1.2082
H -0.7588 -0.8676 -1.2662
Br -2.9274 -1.0520 0.7560
H -0.9384 0.7820 -0.6688
C 1.0266 -0.1036 -0.4017
N -0.8576 0.1577 2.0303
O 1.6816 -0.8691 0.2781
H -0.5561 -1.6863 1.1119
C -0.4892 -0.1872 -0.4587
O -0.3590 1.2163 1.7523
H 1.0314 1.5624 -1.6106

Structure: NC(=O)C[C@H](Br)N=O